Relaxed molecules: calculated positions (Å); atoms in the order of the SMILES, hydrogens last

**C=CO[C@H](/C=C\CC(C)=O)c1ccc(F)cc1**

atom x y z
C1 1.989 -0.722 2.956
C2 2.790 -0.765 1.891
O3 2.494 -0.488 0.598
C4 1.158 -0.091 0.302
C5 0.254 -1.292 0.319
C6 -0.933 -1.411 0.919
C7 -1.630 -0.360 1.737
C8 -2.780 0.250 0.950
C9 -4.028 -0.578 0.815
O10 -2.680 1.351 0.456
C11 1.163 0.535 -1.075
C12 2.161 0.248 -2.002
C13 2.118 0.802 -3.277
C14 1.066 1.638 -3.602
F15 1.022 2.177 -4.832
C16 0.059 1.941 -2.703
C17 0.115 1.381 -1.433
H18 0.942 -0.475 2.909
H19 2.412 -0.959 3.918
H20 3.832 -1.037 1.977
H21 0.839 0.659 1.029
H22 0.636 -2.130 -0.254
H23 -1.462 -2.349 0.799
H24 -0.962 0.451 2.015
H25 -2.027 -0.820 2.646
H26 -4.515 -0.648 1.788
H27 -3.781 -1.593 0.504
H28 -4.705 -0.121 0.101
H29 2.980 -0.398 -1.724
H30 2.887 0.598 -4.008
H31 -0.743 2.600 -2.995
H32 -0.670 1.607 -0.722

Angles: C1–C2–O3 129°, C2–O3–C4 117°, O3–C4–C5 110°, O3–C4–C11 108°, C5–C4–C11 110°, C4–C5–C6 128°, C5–C6–C7 126°, C6–C7–C8 110°, C7–C8–C9 117°, C7–C8–O10 121°, C9–C8–O10 122°, C4–C11–C12 122°, C4–C11–C17 119°, C12–C11–C17 120°, C11–C12–C13 120°, C12–C13–C14 119°, C13–C14–F15 119°, C13–C14–C16 122°, F15–C14–C16 119°, C14–C16–C17 118°, C11–C17–C16 121°

**COOCc1ccc(C#N)cc1**

atom x y z
C1 -0.200 -0.268 2.832
O2 -0.628 -1.453 2.189
O3 -1.865 -1.099 1.507
C4 -1.647 -1.431 0.145
C5 -0.630 -0.535 -0.504
C6 -0.957 0.789 -0.802
C7 -0.016 1.641 -1.355
C8 1.273 1.168 -1.617
C9 2.256 2.045 -2.187
N10 3.052 2.751 -2.642
C11 1.609 -0.154 -1.326
C12 0.656 -0.997 -0.770
H13 0.686 -0.563 3.391
H14 -0.966 0.096 3.517
H15 0.054 0.503 2.105
H16 -1.351 -2.478 0.067
H17 -2.631 -1.304 -0.308
H18 -1.954 1.152 -0.591
H19 -0.265 2.666 -1.590
H20 2.608 -0.510 -1.531
H21 0.914 -2.019 -0.532

Angles: C1–O2–O3 105°, O2–O3–C4 105°, O3–C4–C5 112°, C4–C5–C6 120°, C4–C5–C12 121°, C6–C5–C12 119°, C5–C6–C7 121°, C6–C7–C8 120°, C7–C8–C9 120°, C7–C8–C11 120°, C9–C8–C11 120°, C8–C9–N10 180°, C8–C11–C12 120°, C5–C12–C11 121°